**Isomers, computed (gas phase, 298.15 K)**

C10H14O3 (±1 kJ/mol)

isomer,ΔH relative to the lowest isomer listed (kJ/mol)
C=C(C)C(=C)CO/C=C/C(=O)OC,0.0
C=C(C)C(=C)CO/C=C\C(=O)OC,16.5

C11H12F3N3O4S (±1.3 kJ/mol)

isomer,ΔH relative to the lowest isomer listed (kJ/mol)
CC(=O)[C@H]1[C@H](C(=O)N(C)c2nsc(O)n2)OC[C@@H]1C(F)(F)F,0.0
CC(=O)[C@H]1[C@H](C(=O)N(C)c2nsc(O)n2)OC[C@H]1C(F)(F)F,8.6
CC(=O)[C@@H]1[C@H](C(=O)N(C)c2nsc(O)n2)OC[C@H]1C(F)(F)F,10.7
CC(=O)[C@H]1[C@@H](C(=O)N(C)c2nsc(O)n2)OC[C@H]1C(F)(F)F,28.5

C5H7NO2 (±0.8 kJ/mol)

isomer,ΔH relative to the lowest isomer listed (kJ/mol)
CCC(=O)/N=C/C=O,0.0
CCC(=O)/N=C\C=O,9.8

C15H15NO2 (±3 kJ/mol)

isomer,ΔH relative to the lowest isomer listed (kJ/mol)
O=C(CCc1ccccc1)[C@H](O)c1ccncc1,0.0
COc1ccc(C(=O)Cc2ccc(N)cc2)cc1,10.9

C16H21NO2 (±3 kJ/mol)

isomer,ΔH relative to the lowest isomer listed (kJ/mol)
CC(=O)N[C@H]1CCCC[C@H]1C(=O)Cc1ccccc1,0.0
CCN1CC[C@H]2C[C@H](C(=O)c3ccccc3)OC[C@H]21,156.3
C#C[C@H]1COCO[C@@H]1Cc1cncc(C(C)(C)C)c1,295.0
C#Cc1cc(C)cc(NOCOC2CCCCC2)c1,411.2

C9H15F3 (±0.9 kJ/mol)

isomer,ΔH relative to the lowest isomer listed (kJ/mol)
CC[C@H]1CCCC[C@@H]1C(F)(F)F,0.0
CC[C@H]1CCCC[C@H]1C(F)(F)F,2.7

C8H10S (±0.8 kJ/mol)

isomer,ΔH relative to the lowest isomer listed (kJ/mol)
CC#C[C@H]1C[C@@H]1/C=C\S,0.0
CC#C[C@H]1C[C@H]1/C=C\S,2.0
CC#C[C@H]1C[C@@H]1/C=C/S,5.4
CC#C[C@H]1C[C@H]1/C=C/S,7.1

C14H18N2O4S3 (±1.4 kJ/mol)

isomer,ΔH relative to the lowest isomer listed (kJ/mol)
C=C[C@H]1C[C@H]2S[C@H]2CC[C@]1(C(=O)O)[C@@H](Oc1cnns1)SCO,0.0
C=C[C@H]1C[C@H]2S[C@H]2CC[C@@]1(C(=O)O)[C@H](Oc1cnns1)SCO,14.9
C=C[C@H]1C[C@H]2S[C@@H]2CC[C@]1(C(=O)O)[C@H](Oc1cnns1)SCO,57.9
C=C[C@H]1C[C@H]2S[C@@H]2CC[C@]1(C(=O)O)[C@@H](Oc1cnns1)SCO,62.2